A relaxed molecule, calculated positions (Å). Atoms in the order of the SMILES, hydrogens last

C=CO[C@H](C#N)/C=C\C#N

Double bonds: C1=C2, C7=C8
Triple bonds: C5#N6, C9#N10

C4 [C@H]: H14, C5, C7 anticlockwise seen from O3
C7=C8 Z: C4 and C9 on the same side

atom,x (Å),y (Å),z (Å)
C1,-0.543,1.229,-2.232
C2,0.707,1.046,-1.816
O3,1.121,0.580,-0.598
C4,0.106,0.196,0.302
C5,-0.597,1.378,0.850
N6,-1.135,2.290,1.312
C7,0.778,-0.550,1.416
C8,0.413,-1.771,1.815
C9,-0.666,-2.487,1.207
N10,-1.539,-3.064,0.710
H11,-0.693,1.598,-3.233
H12,-1.417,1.044,-1.629
H13,1.566,1.261,-2.431
H14,-0.630,-0.440,-0.197
H15,1.601,-0.043,1.900
H16,0.929,-2.267,2.623